# Conformers, computed (isolated molecules, atoms numbered as in the SMILES, hydrogens last, machine-learned potential, ±0.1 kcal/mol)

## CN(C)[C@@H]1CC[C@@H](C#N)CC1

conformer: shape | ΔE (kcal/mol)
1: C1-N2-C4-C5 -180°; N2 on C4 equatorial; C8 on C7 equatorial | 0.00
2: C1-N2-C4-C5 73°; N2 on C4 equatorial; C8 on C7 equatorial | 0.03
3: C1-N2-C4-C5 -70° | 5.11
4: C1-N2-C4-C5 -179° | 5.49
5: C1-N2-C4-C5 53° | 5.57

## COc1cc(SC)cc2sccc12

1: C1-O2-C3-C4 0°; C4-C5-S6-C7 -179° | 0.00
2: C1-O2-C3-C4 0°; C4-C5-S6-C7 72° | 1.03
3: C1-O2-C3-C4 -96°; C4-C5-S6-C7 -61° | 4.46
4: C1-O2-C3-C4 -84°; C4-C5-S6-C7 67° | 4.71
5: C1-O2-C3-C4 -89°; C4-C5-S6-C7 -122° | 4.88

## N[C@H](O)/C=C\c1ccc(C(F)(F)F)cc1

1: H16-N1-C2-O3 -51°; N1-C2-O3-H19 174°; N1-C2-C4-C5 -100°; C4-C5-C6-C7 -145°; C8-C9-C10-F11 -36° | 0.00
2: H16-N1-C2-O3 -51°; N1-C2-O3-H19 174°; N1-C2-C4-C5 -100°; C4-C5-C6-C7 37°; C8-C9-C10-F11 -9° | 0.01
3: H16-N1-C2-O3 -163°; N1-C2-O3-H19 38°; N1-C2-C4-C5 -139°; C4-C5-C6-C7 -38°; C8-C9-C10-F11 -46° | 0.61
4: H16-N1-C2-O3 -46°; N1-C2-O3-H19 -64°; N1-C2-C4-C5 -47°; C4-C5-C6-C7 -29°; C8-C9-C10-F11 -95° | 3.29
5: H16-N1-C2-O3 -56°; N1-C2-O3-H19 -176°; N1-C2-C4-C5 117°; C4-C5-C6-C7 135°; C8-C9-C10-F11 10° | 3.64